**Computed enthalpies of isomers (isolated molecules, 298.15 K)**

**C8H18N2S (±0.02 eV)**

| isomer | ΔH relative to the lowest isomer listed (eV) |
| --- | --- |
| CSN1CCC(N(C)C)CC1 | 0.545 |
| CS[C@H]1CCC[C@H](N(C)C)N1 | 0.000 |

**C19H28 (±0.013 eV)**

| isomer | ΔH relative to the lowest isomer listed (eV) |
| --- | --- |
| c1ccc(CC[C@H]2CCCC[C@@H]3CCCC[C@H]32)cc1 | 0.197 |
| c1ccc(CC[C@H]2CCCC[C@H]3CCCC[C@H]32)cc1 | 0.066 |
| c1ccc(CC[C@H]2CCCC[C@H]3CCCC[C@@H]32)cc1 | 0.043 |
| c1ccc(CC[C@H]2CCCC[C@@H]3CCCC[C@@H]32)cc1 | 0.000 |

**C12H12O3 (±0.03 eV)**

| isomer | ΔH relative to the lowest isomer listed (eV) |
| --- | --- |
| CC(=O)CCC(=C=O)Oc1ccccc1 | 2.011 |
| COC(=O)[C@H]1C=C(Oc2ccccc2)C1 | 1.999 |
| C=C(/C=C\Oc1ccccc1)OC(C)=O | 1.525 |
| CC(=O)O/C=C/C(=O)Cc1ccccc1 | 0.662 |
| CC(=O)CC(=O)CC(=O)c1ccccc1 | 0.481 |
| CC(=O)[C@H]1C[C@H](c2ccccc2)OC1=O | 0.000 |